Bond dissociation enthalpies (computed, gas phase, 298.15 K, some bonds left out, machine-learned potential, ±0.5 kcal/mol)

**Cc1c[nH]c(C#N)n1**

| bond | radicals formed | bond dissociation enthalpy (kcal/mol) |
| --- | --- | --- |
| C-H | [CH2]c1c[nH]c(C#N)n1 + [H] | 92.1 |
| C-C | [CH3] + N#Cc1n[c]c[nH]1 | 110.7 |
| C-H | Cc1[c][nH]c(C#N)n1 + [H] | 120.7 |
| C-C | Cc1c[nH][c]n1 + [C]#N | 135.0 |

**CB(C)C[SiH3]**

| bond | radicals formed | bond dissociation enthalpy (kcal/mol) |
| --- | --- | --- |
| C-Si | [CH2]B(C)C + [SiH3] | 84.8 |
| Si-H | CB(C)C[SiH2] + [H] | 90.9 |
| C-H | [CH2]B(C)C[SiH3] + [H] | 96.1 |
| C-H | CB(C)[CH][SiH3] + [H] | 97.9 |
| C-B | C[B]C + [CH2][SiH3] | 104.7 |

**CC(=O)CC(F)(F)F**

| bond | radicals formed | bond dissociation enthalpy (kcal/mol) |
| --- | --- | --- |
| C-C | C[C]=O + [CH2]C(F)(F)F | 83.3 |
| C-C | [CH3] + O=[C]CC(F)(F)F | 85.4 |
| C-C | [CH2]C(C)=O + F[C](F)F | 92.2 |
| C-H | [CH2]C(=O)CC(F)(F)F + [H] | 96.1 |
| C-H | CC(=O)[CH]C(F)(F)F + [H] | 97.8 |
| C-F | CC(=O)C[C](F)F + [F] | 126.3 |

**COC(=O)c1ccon1**

| bond | radicals formed | bond dissociation enthalpy (kcal/mol) |
| --- | --- | --- |
| C-O | [CH3] + [O]C(=O)c1ccon1 | 89.9 |
| C-H | [CH2]OC(=O)c1ccon1 + [H] | 99.6 |
| C-O | C[O] + O=[C]c1ccon1 | 101.0 |
| C-C | CO[C]=O + [c]1ccon1 | 108.2 |
| C-H | COC(=O)c1c[c]on1 + [H] | 119.4 |
| C-H | COC(=O)c1[c]con1 + [H] | 123.0 |

**c1ccc2nscc2c1**

| bond | radicals formed | bond dissociation enthalpy (kcal/mol) |
| --- | --- | --- |
| C-H | [c]1ccc2csnc2c1 + [H] | 112.6 |
| C-H | [c]1ccc2nscc2c1 + [H] | 113.0 |
| C-H | [c]1cccc2nscc12 + [H] | 113.1 |
| C-H | [c]1cccc2csnc12 + [H] | 114.8 |
| C-H | [c]1snc2ccccc12 + [H] | 117.5 |

**C=CC(CO)COC**

| bond | radicals formed | bond dissociation enthalpy (kcal/mol) |
| --- | --- | --- |
| C-C | C=C[CH]COC + [CH2]O | 74.1 |
| C-C | C=C[CH]CO + [CH2]OC | 74.2 |
| C-O | C=CC(C[O])CO + [CH3] | 84.6 |
| C-H | C=C[C](CO)COC + [H] | 85.6 |
| C-O | [CH2]C(C=C)CO + C[O] | 86.6 |
| C-H | C=CC([CH]O)COC + [H] | 93.7 |
| C-H | C=CC([CH]OC)CO + [H] | 95.8 |
| C-O | [CH2]C(C=C)COC + [OH] | 96.1 |
| C-H | [CH2]OCC(C=C)CO + [H] | 97.0 |
| C-C | [CH]=C + COC[CH]CO | 100.8 |
| O-H | C=CC(C[O])COC + [H] | 105.7 |
| C-H | C=[C]C(CO)COC + [H] | 107.9 |
| C-H | [CH]=CC(CO)COC + [H] | 111.3 |